**Computed bonds broken and formed (isolated molecules, 298.15 K, bond dissociation enthalpies in kJ/mol, ±2 kJ/mol)**

COC(O)(O)Cc1ccccc1 + Cl → OC(O)(Cl)Cc1ccccc1 + CO: ΔH 28 kJ/mol
  broken: C-O in COC(O)(O)Cc1ccccc1 395, Cl-H in Cl 431
  formed: C-Cl in OC(O)(Cl)Cc1ccccc1 360, O-H in CO 438